Reaction energies, calculated (isolated molecules, 298.15 K, machine-learned potential, ±0.02 eV)

| reaction | reaction enthalpy (eV) |
| --- | --- |
| acetylene, C#C + C#CCCCCC -> C#CCCCCC#C + methane, C | -0.330 |
| propyne, C#CC + C#CCCCC -> C#CCCCCC#C + methane, C | -0.111 |
| C#CCCCCC(=O)NC + water, O -> C#CCCCCC(=O)O + methylamine, CN | 0.268 |
| C=CCCCCC(=O)O -> C#CCCCCC(=O)O + hydrogen, [H][H] | 1.713 |
| C#CCCCCC(Br)CBr -> C#CCCCCC=C + bromine, BrBr | 1.308 |
| C#CCCCCCCO -> C#CCCCCC=C + water, O | 0.339 |
| C=CCCCCCO -> C#CCCCCCO + hydrogen, [H][H] | 1.713 |
| C#CCCCCC + methanol, CO -> C#CCCCCCO + methane, C | -0.243 |